Reaction enthalpies from bond strengths (calculated, isolated molecules, 298.15 K, bond dissociation enthalpies in kJ/mol, machine-learned potential, ±2 kJ/mol):

C=Cc1cnccc1OC + methane (C) → COc1ccncc1C + ethylene (C=C): ΔH 22.6 kJ/mol
  broken: C-C in C=Cc1cnccc1OC 483.8, C-H in methane (C) 438.0
  formed: C-C in COc1ccncc1C 437.1, C-H in ethylene (C=C) 462.1

N#CC(CCN)CCO + hydrogen ([H][H]) → CC(C#N)CCO + methylamine (CN): ΔH -32.2 kJ/mol
  broken: C-C in N#CC(CCN)CCO 351.2, H-H in hydrogen ([H][H]) 435.4
  formed: C-H in CC(C#N)CCO 431.0, C-H in methylamine (CN) 387.8